Distorted molecules: computed forces (kcal/mol/Å, ±0.2) and positions (Å); atoms in the order of the SMILES, hydrogens last

## C#CCN(C(=O)O)c1ccc([N+](=O)[O-])cc1

Energy above the relaxed shape: 13.9 kcal/mol

Forces:
C1 -116.7 -27.0 -16.4
C2 125.1 23.0 21.2
C3 -27.7 13.2 -46.7
N4 -8.1 -3.2 41.7
C5 40.8 -51.1 0.6
O6 -26.0 38.0 -8.6
O7 10.9 -14.6 -61.9
C8 -2.8 -2.7 15.9
C9 -50.2 57.1 -57.2
C10 -9.0 -24.8 55.6
C11 14.8 5.4 -47.5
N12 -36.1 8.4 53.0
O13 6.3 -0.6 -16.1
O14 35.1 -22.8 -5.2
C15 24.8 -27.3 30.8
C16 -7.6 23.2 -40.6
H17 20.0 7.5 0.4
H18 -7.4 -14.3 13.4
H19 3.9 4.4 25.3
H20 -13.4 16.9 43.3
H21 31.5 -18.3 2.8
H22 5.8 6.5 -14.2
H23 -11.2 7.9 0.9
H24 -3.1 -4.6 9.7

Positions:
C1 -3.344 1.551 -1.453
C2 -2.216 1.757 -1.234
C3 -0.746 2.023 -1.015
N4 0.100 0.869 -1.241
C5 0.437 0.496 -2.491
O6 1.079 -0.534 -2.726
O7 0.052 1.400 -3.382
C8 0.382 0.026 -0.122
C9 -0.536 -0.076 0.947
C10 -0.321 -0.818 2.043
C11 0.860 -1.505 2.161
N12 1.118 -2.356 3.256
O13 0.272 -2.376 4.172
O14 2.151 -2.957 3.307
C15 1.790 -1.446 1.118
C16 1.584 -0.680 0.019
H17 -4.389 1.286 -1.581
H18 -0.431 2.817 -1.732
H19 -0.580 2.410 -0.046
H20 0.346 1.036 -4.281
H21 -1.526 0.473 0.857
H22 -1.042 -0.933 2.864
H23 2.714 -2.032 1.201
H24 2.307 -0.616 -0.793

## C[C@@H](CC(=O)O)OC(=O)CC(=O)O

Energy above the relaxed shape: 8.1 kcal/mol

Forces:
C1 -14.0 12.6 -8.8
C2 -7.8 -13.3 -11.5
C3 -2.3 6.2 -10.5
C4 2.2 12.8 -58.4
O5 14.7 2.3 55.3
O6 3.3 -8.6 -27.4
O7 12.3 17.9 4.6
C8 55.9 -37.1 35.8
O9 -57.5 45.1 -32.7
C10 16.5 -27.3 -5.8
C11 0.0 26.5 -2.5
O12 -0.3 -14.7 0.7
O13 -13.0 -77.4 -8.4
H14 -2.9 -0.4 3.5
H15 2.8 -4.5 4.7
H16 7.6 1.9 3.2
H17 3.1 -8.5 13.8
H18 3.6 -10.6 17.3
H19 -2.9 -10.9 -7.5
H20 -13.9 3.3 26.4
H21 -12.7 0.8 13.0
H22 -8.7 13.6 -13.5
H23 13.7 70.5 8.6

Positions:
C1 -0.781 1.430 1.841
C2 0.083 1.162 0.644
C3 1.536 1.461 0.900
C4 2.366 1.180 -0.312
O5 1.958 1.014 -1.467
O6 3.688 1.257 -0.030
O7 0.012 -0.292 0.367
C8 -0.925 -0.680 -0.497
O9 -1.737 0.039 -0.939
C10 -0.744 -2.127 -0.823
C11 -1.971 -2.892 -1.331
O12 -2.029 -4.079 -1.316
O13 -2.952 -2.124 -1.840
H14 -0.722 2.497 2.060
H15 -0.449 0.874 2.704
H16 -1.826 1.179 1.615
H17 -0.264 1.695 -0.264
H18 1.928 0.852 1.683
H19 1.688 2.511 1.216
H20 4.152 1.131 -0.902
H21 0.013 -2.165 -1.648
H22 -0.297 -2.705 0.017
H23 -2.743 -1.244 -1.686

## N[C@@H](Cc1ccc(F)cc1)c1ccc(F)cc1

Energy above the relaxed shape: 9.2 kcal/mol

Forces:
N1 20.2 20.1 -6.6
C2 -11.5 11.2 9.3
C3 -23.8 8.5 15.6
C4 13.5 -34.7 -59.1
C5 -18.4 27.9 48.4
C6 -0.8 -9.2 -1.9
C7 50.2 -13.1 -27.3
F8 -28.3 7.7 10.5
C9 -21.1 16.9 38.1
C10 9.4 -3.2 -13.8
C11 -15.6 1.2 8.3
C12 11.8 32.2 25.9
C13 0.7 -13.4 5.2
C14 -17.6 -25.3 -38.8
F15 4.0 5.6 12.2
C16 4.5 39.0 51.6
C17 27.8 -18.2 -35.0
H18 9.8 -21.3 5.2
H19 -10.6 -8.5 -5.7
H20 -4.1 -5.0 -1.2
H21 14.7 4.2 1.2
H22 0.5 0.9 -6.9
H23 -1.5 -1.7 -2.2
H24 1.0 0.6 -3.6
H25 -0.7 -4.1 -9.1
H26 3.0 1.9 8.2
H27 0.6 -9.3 -6.2
H28 -5.5 1.2 -2.9
H29 1.6 -10.6 -25.9
H30 -13.6 -1.5 6.4

Positions:
N1 3.121 -0.499 -0.024
C2 1.762 -0.239 0.353
C3 1.427 1.192 -0.075
C4 0.049 1.657 0.399
C5 -0.158 2.166 1.621
C6 -1.452 2.553 2.055
C7 -2.528 2.340 1.209
F8 -3.744 2.667 1.563
C9 -2.317 1.797 -0.089
C10 -1.051 1.457 -0.462
C11 0.841 -1.238 -0.294
C12 -0.260 -1.765 0.391
C13 -1.190 -2.565 -0.214
C14 -0.943 -2.918 -1.515
F15 -1.820 -3.750 -2.156
C16 0.123 -2.489 -2.272
C17 0.970 -1.563 -1.623
H18 3.364 -1.421 0.242
H19 3.775 0.145 0.436
H20 1.620 -0.263 1.444
H21 2.125 1.867 0.392
H22 1.520 1.276 -1.147
H23 0.672 2.336 2.302
H24 -1.616 2.951 3.050
H25 -3.197 1.692 -0.696
H26 -0.905 1.042 -1.462
H27 -0.419 -1.404 1.413
H28 -2.005 -2.993 0.343
H29 0.249 -2.735 -3.282
H30 1.854 -1.193 -2.169

## COC[C@@H](c1ccccc1)[C@@H]1CO1

Energy above the relaxed shape: 54.2 kcal/mol

Forces:
C1 15.3 -108.5 -89.1
O2 -92.2 12.3 56.1
C3 29.8 -3.4 -77.0
C4 -1.4 38.7 -5.1
C5 80.2 -87.9 79.0
C6 -81.9 31.6 -53.3
C7 87.8 75.6 24.6
C8 -85.9 84.3 -65.7
C9 82.7 -30.4 42.4
C10 -168.9 68.4 -90.7
C11 -10.1 -48.9 -11.4
C12 -84.2 24.8 63.1
O13 17.9 33.9 2.3
H14 53.8 70.7 4.7
H15 5.3 0.9 0.7
H16 11.9 17.4 35.6
H17 5.0 3.8 44.3
H18 -14.2 -0.9 5.9
H19 -1.7 17.4 -11.0
H20 47.2 -22.4 26.8
H21 14.3 -76.9 24.8
H22 -10.0 -20.5 3.2
H23 0.2 1.2 -1.9
H24 29.5 -51.0 27.6
H25 21.3 -36.2 16.0
H26 28.0 8.8 -57.0
H27 20.2 -2.7 4.9

Positions:
C1 3.390 -0.505 -0.794
O2 2.235 -0.352 -0.203
C3 1.507 0.762 -0.650
C4 0.202 0.917 0.034
C5 -0.824 -0.093 -0.304
C6 -0.601 -1.443 0.188
C7 -1.605 -2.436 -0.044
C8 -2.760 -2.136 -0.605
C9 -3.052 -0.792 -1.095
C10 -1.956 0.152 -0.897
C11 0.442 1.221 1.476
C12 -0.321 2.122 2.242
O13 0.983 2.443 1.839
H14 4.035 0.255 -0.690
H15 3.841 -1.406 -0.377
H16 3.229 -0.778 -1.927
H17 1.329 0.636 -1.814
H18 2.180 1.639 -0.575
H19 -0.206 1.841 -0.334
H20 0.304 -1.582 0.640
H21 -1.395 -3.373 0.241
H22 -3.524 -2.841 -0.807
H23 -3.988 -0.522 -1.549
H24 -2.276 1.226 -1.336
H25 0.826 0.443 2.048
H26 -0.604 1.938 3.387
H27 -1.164 2.656 1.747

## CO[C@@](O)(CN)CCC#N

Energy above the relaxed shape: 31.5 kcal/mol

Forces:
C1 46.6 61.7 -26.6
O2 -19.3 -58.5 -22.9
C3 53.8 30.7 68.5
O4 -9.4 19.1 -74.5
C5 50.7 -5.9 71.0
N6 33.2 -42.8 -46.1
C7 -45.0 -105.8 61.1
C8 -25.8 -45.9 -9.1
C9 58.0 34.8 -104.5
N10 -40.7 -28.5 89.4
H11 -9.4 -5.5 -3.1
H12 -15.6 4.9 15.3
H13 -1.8 -21.1 16.9
H14 -22.8 -19.9 24.1
H15 13.5 -19.3 -13.5
H16 -67.9 0.6 -35.6
H17 1.1 37.7 -7.7
H18 -35.8 22.1 19.5
H19 -27.0 -8.3 -36.0
H20 51.8 118.7 6.0
H21 13.1 28.5 7.8
H22 -1.5 2.8 0.1

Positions:
C1 -0.611 2.279 0.913
O2 -1.091 1.022 0.797
C3 -0.230 -0.004 0.282
O4 0.963 -0.022 1.210
C5 -0.995 -1.280 0.466
N6 -1.190 -1.554 1.945
C7 0.335 0.318 -1.127
C8 1.400 -0.649 -1.560
C9 1.776 -0.347 -2.919
N10 2.200 -0.029 -3.997
H11 0.382 2.340 1.395
H12 -1.290 2.866 1.483
H13 -0.521 2.865 -0.061
H14 0.754 -0.472 2.004
H15 -0.381 -2.075 0.137
H16 -1.827 -1.229 -0.107
H17 -1.417 -2.561 2.120
H18 -1.857 -0.947 2.302
H19 -0.528 0.367 -1.712
H20 0.669 1.227 -1.086
H21 0.979 -1.709 -1.612
H22 2.264 -0.656 -0.901

## C=C[C@@H](CC(=O)O)N/C=C/B(O)O

Energy above the relaxed shape: 232.4 kcal/mol

Forces:
C1 -349.6 161.7 -306.7
C2 143.9 145.2 -33.7
C3 342.5 14.6 80.5
C4 7.7 25.7 355.6
C5 -186.1 222.0 -108.7
O6 -80.7 -82.2 -78.9
O7 102.1 -49.0 90.5
N8 -6.8 -6.8 -18.3
C9 -30.1 -131.9 79.2
C10 22.7 177.8 -126.7
B11 131.7 -36.8 -53.2
O12 -128.5 49.1 111.4
O13 -54.1 -35.8 33.4
H14 -3.8 11.6 -4.0
H15 203.8 -203.9 249.2
H16 -41.9 -103.6 44.4
H17 -28.7 -129.4 -122.4
H18 -6.8 -41.3 -55.6
H19 3.9 26.0 -37.4
H20 -55.1 12.4 -74.0
H21 -51.0 66.8 14.1
H22 9.6 18.9 -21.4
H23 -35.1 -115.3 85.6
H24 77.1 -22.4 -85.9
H25 13.3 26.6 -17.2

Positions:
C1 1.315 -0.481 2.445
C2 -0.111 -0.961 1.994
C3 -1.094 -0.261 0.769
C4 -2.138 0.257 1.341
C5 -2.932 0.810 0.522
O6 -3.817 0.310 -0.016
O7 -3.027 2.273 0.454
N8 -0.090 0.751 0.244
C9 0.765 0.631 -0.866
C10 1.209 -0.652 -1.103
B11 1.938 -0.657 -2.409
O12 2.444 0.400 -3.134
O13 2.786 -1.747 -2.854
H14 1.770 0.347 1.942
H15 1.809 -0.913 2.986
H16 -0.244 -1.828 2.427
H17 -1.298 -0.977 0.194
H18 -1.857 1.075 2.235
H19 -2.615 -0.538 2.037
H20 -3.510 2.483 -0.273
H21 -0.493 1.578 -0.012
H22 1.027 1.534 -1.325
H23 1.089 -1.477 -0.638
H24 3.026 0.408 -3.793
H25 2.524 -2.588 -2.397